## Isomers (computed, gas phase, 298.15 K, ±0.3 kcal/mol)

### C13H15NO3

{"isomer": "CC(=O)[C@H]1C[C@@H](NC(=O)c2ccccc2)CO1", "delta_h_relative_to_the_lowest_isomer_listed_kcal_per_mol": 0.0}
{"isomer": "CC(=O)[C@H]1C[C@H](NC(=O)c2ccccc2)CO1", "delta_h_relative_to_the_lowest_isomer_listed_kcal_per_mol": 2.9}

### C11H10FNO3

{"isomer": "O=C(O)C/C=N/C(=O)Cc1ccc(F)cc1", "delta_h_relative_to_the_lowest_isomer_listed_kcal_per_mol": 0.7}
{"isomer": "O=C(O)C/C=N\\C(=O)Cc1ccc(F)cc1", "delta_h_relative_to_the_lowest_isomer_listed_kcal_per_mol": 0.0}